Geometry of C=C[C@H]1C[C@H]2O[C@H](O)CC[C@@](C)(C(=O)O)[C@@H]2[C@H](C#N)N1, C14H20N2O4 (computed, isolated molecules, Å, at the energy minimum)

Rotational constants (GHz): 0.440, 0.295, 0.228

40
C14H20N2O4
O -2.8200 0.3800 2.6121
C -0.4418 -1.1858 -2.2814
H -1.1208 1.1116 -0.2019
H 0.0937 0.8824 -2.3647
O 1.4209 1.4608 -0.4365
C -0.5362 0.5810 1.7978
C -0.5874 0.2812 0.2684
H 1.4704 -0.2148 -2.4463
H -0.7724 -2.2104 -5.5915
O -2.1588 2.3466 1.7928
H -3.0838 2.5274 2.0033
H 0.0324 -2.1411 -2.0183
C -0.7753 -1.2058 -3.7394
H 2.5531 1.8848 2.6460
H 0.6351 -1.1824 2.3294
H -0.0585 -3.1402 -4.1621
H -2.3383 -1.7089 -1.7437
O 3.5279 0.8185 0.3137
H 2.1015 0.2744 2.1596
H 1.3944 -0.5771 -0.0512
C 0.4587 1.7080 2.1481
C -0.5241 -2.2394 -4.5406
C -0.2456 -0.6436 2.6680
H -1.2484 -0.3100 -4.1269
H -2.3874 -0.9068 0.4382
C 0.7524 0.2028 -0.4713
N -0.2837 -3.2610 0.5311
C -0.7837 -2.2375 0.3269
H 0.2293 2.6018 1.5702
N -1.6769 -0.9757 -1.5177
C 1.9235 1.3283 1.9523
C -1.4302 -0.9637 -0.0809
H -0.0762 -0.3221 3.6960
H 3.9065 1.0774 -0.5302
H 0.2908 1.9577 3.1975
C 2.4070 1.6314 0.5481
H 2.6696 2.6868 0.4500
C -1.9458 1.0594 2.1364
H -1.0831 -1.3338 2.6778
C 0.5110 -0.0421 -1.9592